Proton affinities, calculated (gas phase, 298.15 K, ±0.5 kcal/mol):

**c1snnc1CSC12CCCC13CCCC3CC2**

{"ion_formed": "c1sn[nH+]c1CSC12CCCC13CCCC3CC2", "atom": "N", "proton_affinity_kcal_per_mol": 217.4}
{"ion_formed": "c1snnc1C[SH+]C12CCCC13CCCC3CC2", "atom": "S", "proton_affinity_kcal_per_mol": 211.5}
{"ion_formed": "c1s[nH+]nc1CSC12CCCC13CCCC3CC2", "atom": "N", "proton_affinity_kcal_per_mol": 208.3}

**C#CCC(N)CCO**

{"ion_formed": "C#CCC([NH3+])CCO", "atom": "N", "proton_affinity_kcal_per_mol": 230.0}

**COC(=O)CCCCC[N+](=O)[O-]**

{"ion_formed": "COC(=[OH+])CCCCC[N+](=O)[O-]", "atom": "O", "proton_affinity_kcal_per_mol": 209.9}
{"ion_formed": "C[OH+]C(=O)CCCCC[N+](=O)[O-]", "atom": "O", "proton_affinity_kcal_per_mol": 193.8}

**CCc1ccc(C=O)o1**

{"ion_formed": "CCc1ccc(C=[OH+])o1", "atom": "O", "proton_affinity_kcal_per_mol": 209.0}

**NC(=O)C1CCCCO1**

{"ion_formed": "NC(=[OH+])C1CCCCO1", "atom": "O", "proton_affinity_kcal_per_mol": 214.2}

**CCCC=CS(C)(=O)=O**

{"ion_formed": "CCCC=CS(C)(=O)=[OH+]", "atom": "O", "proton_affinity_kcal_per_mol": 199.0}

**C=C(C)C(=S)Cc1ccc(N)cc1**

{"ion_formed": "C=C(C)C(=[SH+])Cc1ccc(N)cc1", "atom": "S", "proton_affinity_kcal_per_mol": 216.6}
{"ion_formed": "C=C(C)C(=S)Cc1ccc([NH3+])cc1", "atom": "N", "proton_affinity_kcal_per_mol": 212.8}

**CC(=O)NC1CCCCC1Br**

{"ion_formed": "CC(=[OH+])NC1CCCCC1Br", "atom": "O", "proton_affinity_kcal_per_mol": 215.4}